Isomers (calculated, gas phase, 298.15 K)

C8H13NO4S (±1 kJ/mol):

| isomer | relative enthalpy (kJ/mol) |
| --- | --- |
| COC(=O)[C@@H]1[C@@H]2NC[C@@H](S(C)(=O)=O)[C@@H]21 | 0 |
| COC(=O)[C@@H]1[C@@H]2NC[C@H](S(C)(=O)=O)[C@@H]21 | 3 |

C15H20BN3O3 (±1.3 kJ/mol):

| isomer | relative enthalpy (kJ/mol) |
| --- | --- |
| N#Cc1cc(CO)cc(C[C@@]23CCN[C@@H]2N[C@H](B(O)O)C3)c1 | 0 |
| N#Cc1cc(CO)cc(C[C@@]23CCN[C@@H]2N[C@@H](B(O)O)C3)c1 | 6 |

C9H17NO3S (±3 kJ/mol):

| isomer | relative enthalpy (kJ/mol) |
| --- | --- |
| NS(=O)(=O)[C@@H]1CCCC[C@@H]2OCC[C@H]21 | 0 |
| CC[C@@H]1CC[C@@H](N(O)C(=O)OC)SC1 | 90 |

C12H13NO4 (±1.1 kJ/mol):

| isomer | relative enthalpy (kJ/mol) |
| --- | --- |
| CC[C@@H]1C(=O)OC[C@H]1c1ccc([N+](=O)[O-])cc1 | 0 |
| CC[C@@H]1C(=O)OC[C@@H]1c1ccc([N+](=O)[O-])cc1 | 1 |

C20H28N2OS (±1.4 kJ/mol):

| isomer | relative enthalpy (kJ/mol) |
| --- | --- |
| O=C(Nc1ccccc1)[C@@H]1CCCC[C@@H]2C[C@@H]3SCNC[C@H]3C[C@H]21 | 0 |
| O=C(Nc1ccccc1)[C@@H]1CCCC[C@@H]2C[C@H]3SCNC[C@@H]3C[C@@H]21 | 13 |
| O=C(Nc1ccccc1)[C@@H]1CCCC[C@@H]2C[C@H]3SCNC[C@H]3C[C@H]21 | 10 |
| O=C(Nc1ccccc1)[C@@H]1CCCC[C@@H]2C[C@H]3SCNC[C@@H]3C[C@H]21 | 28 |

C8H15NOS (±0.9 kJ/mol):

| isomer | relative enthalpy (kJ/mol) |
| --- | --- |
| ON[C@@H]1CC[C@H]2CSCC[C@@H]21 | 2 |
| ON[C@@H]1CC[C@H]2CSCC[C@H]21 | 4 |
| ON[C@@H]1CC[C@@H]2CSCC[C@H]21 | 0 |
| ON[C@@H]1CC[C@@H]2CSCC[C@@H]21 | 4 |

C7H11NO3S (±0.9 kJ/mol):

| isomer | relative enthalpy (kJ/mol) |
| --- | --- |
| C=C(C)/C=N/C(=O)CS(C)(=O)=O | 0 |
| C=C(C)/C=N\C(=O)CS(C)(=O)=O | 16 |

C4H6O3 (±0.7 kJ/mol):

| isomer | relative enthalpy (kJ/mol) |
| --- | --- |
| C1O[C@@H]1[C@@H]1COO1 | 0 |
| C1OO[C@@H]1[C@H]1CO1 | 0 |